**Conformers of C1CCC[C@H]2S[C@H]3OCO[C@@H]3[C@@H]2CC1 (calculated, isolated molecules, atoms numbered as in the SMILES, hydrogens last, from a machine-learned potential, ±0.004 eV)**

conformer: shape | relative energy (eV)
1: differs in other angles | 0.000
2: differs in other angles | 0.036
3: differs in other angles | 0.143